Computed bonds broken and formed (isolated molecules, 298.15 K, bond dissociation enthalpies in kJ/mol, machine-learned potential, ±2 kJ/mol):

O=CC1CCN(O)CC1 + O -> OC1CCN(O)CC1 + C=O
Broken: C-C in O=CC1CCN(O)CC1 346, O-H in O 496
Formed: C-O in OC1CCN(O)CC1 401, C-H in C=O 368
ΔH = 842 - 769 = 73 kJ/mol

NCCCCOO + ClCl -> Cl + NCC(Cl)CCOO
Broken: H-C in NCCCCOO 414, Cl-Cl in ClCl 242
Formed: H-Cl in Cl 431, C-Cl in NCC(Cl)CCOO 362
ΔH = 656 - 793 = -137 kJ/mol